Bond dissociation enthalpy by substituent (calculated, gas phase, 298.15 K, ±0.6 kcal/mol):

| substituent | molecule | product | bond dissociation enthalpy (kcal/mol) |
| --- | --- | --- | --- |
| silyl | CC(C[SiH3])OC(=O)Cc1cccs1 | C[C](C[SiH3])OC(=O)Cc1cccs1 + [H] | 97.3 |
| 2-hydroxyethyl | CC(CCCO)OC(=O)Cc1cccs1 | C[C](CCCO)OC(=O)Cc1cccs1 + [H] | 97.9 |
| H | CC(C)OC(=O)Cc1cccs1 | C[C](C)OC(=O)Cc1cccs1 + [H] | 99.4 |
| fluoro | CC(CF)OC(=O)Cc1cccs1 | C[C](CF)OC(=O)Cc1cccs1 + [H] | 99.5 |
| ethynyl | C#CCC(C)OC(=O)Cc1cccs1 | C#CC[C](C)OC(=O)Cc1cccs1 + [H] | 99.6 |
| hydroxymethyl | CC(CCO)OC(=O)Cc1cccs1 | C[C](CCO)OC(=O)Cc1cccs1 + [H] | 100.0 |

| substituent | molecule | product | bond dissociation enthalpy (kcal/mol) |
| --- | --- | --- | --- |
| H | CO[SiH2]N(C)C | C[O] + CN(C)[SiH2] | 116.0 |
| cyclopropyl | CN(C)[SiH2]OCC1CC1 | CN(C)[SiH2] + [O]CC1CC1 | 116.3 |
| allyl | C=CCCO[SiH2]N(C)C | C=CCC[O] + CN(C)[SiH2] | 117.2 |
| methoxymethyl | COCCO[SiH2]N(C)C | COCC[O] + CN(C)[SiH2] | 117.6 |
| benzyl | CN(C)[SiH2]OCCc1ccccc1 | CN(C)[SiH2] + [O]CCc1ccccc1 | 118.3 |
| fluoromethyl | CN(C)[SiH2]OCCF | CN(C)[SiH2] + [O]CCF | 118.4 |
| 4-chlorophenyl | CN(C)[SiH2]OCc1ccc(Cl)cc1 | CN(C)[SiH2] + [O]Cc1ccc(Cl)cc1 | 118.4 |
| cyanomethyl | CN(C)[SiH2]OCCC#N | CN(C)[SiH2] + N#CCC[O] | 118.9 |

| substituent | molecule | product | bond dissociation enthalpy (kcal/mol) |
| --- | --- | --- | --- |
| aminomethyl | NCc1ccc(-c2ccccc2)nn1 | NCc1c[c]c(-c2ccccc2)nn1 + [H] | 109.6 |
| ethyl | CCc1ccc(-c2ccccc2)nn1 | CCc1c[c]c(-c2ccccc2)nn1 + [H] | 109.6 |
| methoxy | COc1ccc(-c2ccccc2)nn1 | COc1c[c]c(-c2ccccc2)nn1 + [H] | 110.2 |
| carbamoyl | NC(=O)c1ccc(-c2ccccc2)nn1 | NC(=O)c1c[c]c(-c2ccccc2)nn1 + [H] | 110.5 |
| acetamido | CC(=O)Nc1ccc(-c2ccccc2)nn1 | CC(=O)Nc1c[c]c(-c2ccccc2)nn1 + [H] | 110.5 |
| hydroxymethyl | OCc1ccc(-c2ccccc2)nn1 | OCc1c[c]c(-c2ccccc2)nn1 + [H] | 110.5 |
| fluoro | Fc1ccc(-c2ccccc2)nn1 | Fc1c[c]c(-c2ccccc2)nn1 + [H] | 110.6 |
| carboxy | O=C(O)c1ccc(-c2ccccc2)nn1 | O=C(O)c1c[c]c(-c2ccccc2)nn1 + [H] | 111.1 |